# Conformers of CS(=O)(=O)/C=C\[C@H](O)c1ccc(C(F)(F)F)cc1 (calculated, isolated molecules, atoms numbered as in the SMILES, hydrogens last, ±0.4 kJ/mol)

conformer	shape	relative energy (kJ/mol)
1	C1-S2-C5-C6 -81°; C5-C6-C7-O8 19°; C6-C7-O8-H25 -66°; C6-C7-C9-C10 61°; C11-C12-C13-F14 -41°; hydrogen bond O8-H···O3 1.88 Å	0.0
2	C1-S2-C5-C6 -91°; C5-C6-C7-O8 -82°; C6-C7-O8-H25 72°; C6-C7-C9-C10 -62°; C11-C12-C13-F14 -102°; hydrogen bond O8-H···O4 2.01 Å	2.7
3	C1-S2-C5-C6 -96°; C5-C6-C7-O8 -163°; C6-C7-O8-H25 178°; C6-C7-C9-C10 63°; C11-C12-C13-F14 160°	4.3
4	C1-S2-C5-C6 108°; C5-C6-C7-O8 -137°; C6-C7-O8-H25 179°; C6-C7-C9-C10 -90°; C11-C12-C13-F14 -31°	4.4
5	C1-S2-C5-C6 157°; C5-C6-C7-O8 -86°; C6-C7-O8-H25 73°; C6-C7-C9-C10 -67°; C11-C12-C13-F14 -152°; hydrogen bond O8-H···O3 2.05 Å	4.7